Bonds broken and formed, calculated (isolated molecules, 298.15 K, bond dissociation enthalpies in kJ/mol, machine-learned potential, ±2 kJ/mol)

CC#CCC(F)C#N + N (ammonia) → CC#CN + CC(F)C#N; broken C-C in CC#CCC(F)C#N 526.1, N-H in N (ammonia) 448.6; formed C-N in CC#CN 497.2, C-H in CC(F)C#N 436.8; ΔH 974.7 - 934.0 = 40.7 kJ/mol

CC#Cc1ccc(CCO)cc1 + Br (hydrogen bromide) → OCBr + CC#Cc1ccc(C)cc1; broken C-C in CC#Cc1ccc(CCO)cc1 311.6, Br-H in Br (hydrogen bromide) 364.7; formed C-Br in OCBr 287.5, C-H in CC#Cc1ccc(C)cc1 370.0; ΔH 676.3 - 657.5 = 18.8 kJ/mol

CC(N)CCC(N)=O + [H][H] (hydrogen) → CCN (ethylamine) + CCC(N)=O; broken C-C in CC(N)CCC(N)=O 351.2, H-H in [H][H] (hydrogen) 435.4; formed C-H in CCN (ethylamine) 383.8, C-H in CCC(N)=O 425.1; ΔH 786.6 - 808.9 = -22.3 kJ/mol